**Computed enthalpies of isomers (isolated molecules, 298.15 K, ±1 kJ/mol)**

C14H15NO4S

| isomer | enthalpy above the lowest of these (kJ/mol) |
| --- | --- |
| O=C(Oc1ccccc1)[C@@]12CCC[C@@H]1SC[C@H]2[N+](=O)[O-] | 0 |
| O=C(Oc1ccccc1)[C@@]12CCC[C@@H]1SC[C@@H]2[N+](=O)[O-] | 1 |
| O=C(Oc1ccccc1)[C@@]12CCC[C@H]1SC[C@@H]2[N+](=O)[O-] | 44 |
| O=C(Oc1ccccc1)[C@@]12CCC[C@H]1SC[C@H]2[N+](=O)[O-] | 45 |

C10H16

| isomer | enthalpy above the lowest of these (kJ/mol) |
| --- | --- |
| C=C(/C=C/CC)C1CCC1 | 0 |
| C=C(/C=C\CC)C1CCC1 | 14 |